# Enthalpies of isomers (computed, gas phase, 298.15 K)

## C10H9NO4 (±3 kJ/mol)

| isomer | relative enthalpy (kJ/mol) |
| --- | --- |
| O=C/C=N/OC(=O)COc1ccccc1 | 367.1 |
| O=C(/C=C/[N+](=O)[O-])COc1ccccc1 | 507.6 |
| CC(=O)[C@@H]1O[C@H]1c1ccc([N+](=O)[O-])cc1 | 490.2 |
| NC(=O)CC(=O)c1cccc(C(=O)O)c1 | 0.0 |
| O=C1O[C@@H]([N+](=O)[O-])C[C@@H]1c1ccccc1 | 350.1 |
| C=CC(=O)OCc1ccc([N+](=O)[O-])cc1 | 416.1 |
| O=C1C[C@@H](c2ccc([N+](=O)[O-])cc2)CO1 | 354.1 |
| O=C(O)C/C=C/c1cccc([N+](=O)[O-])c1 | 363.6 |

## C7H10O4 (±0.9 kJ/mol)

| isomer | relative enthalpy (kJ/mol) |
| --- | --- |
| C=C(CO/C=C/C(=O)O)OC | 0.0 |
| C=C(CO/C=C\C(=O)O)OC | 14.6 |

## C14H20F3N3O2S (±1.4 kJ/mol)

| isomer | relative enthalpy (kJ/mol) |
| --- | --- |
| C[C@@H](c1cc(C(F)(F)F)[nH]n1)[C@H]1C[C@@H]2C[C@](S)(OCO)C[C@@H]2N1 | 0.7 |
| C[C@@H](c1cc(C(F)(F)F)[nH]n1)[C@@H]1C[C@H]2C[C@](S)(OCO)C[C@@H]2N1 | 36.5 |
| C[C@@H](c1cc(C(F)(F)F)[nH]n1)[C@@H]1C[C@@H]2C[C@](S)(OCO)C[C@H]2N1 | 46.6 |
| C[C@@H](c1cc(C(F)(F)F)[nH]n1)[C@@H]1C[C@H]2C[C@](S)(OCO)C[C@H]2N1 | 0.0 |